Proton affinities, computed (gas phase, 298.15 K, from a machine-learned potential, ±0.5 kcal/mol)

CCC1CCCC(Br)O1

ion formed: atom; proton affinity (kcal/mol)
CCC1CCCC(Br)[OH+]1: O; 193.7

CCC1CCCC(C#N)O1

CCC1CCCC(C#[NH+])O1: N; 190.6
CCC1CCCC(C#N)[OH+]1: O; 187.5

CCC1CCCC(C(=O)O)O1

CCC1CCCC(C(O)=[OH+])O1: O; 202.3
CCC1CCCC(C(=O)O)[OH+]1: O; 202.3
CCC1CCCC(C(=O)[OH2+])O1: O; 182.8

CCC1CCCC(C)O1

CCC1CCCC(C)[OH+]1: O; 205.4

CCC1CCCC(C2CC2)O1

CCC1CCCC(C2CC2)[OH+]1: O; 209.3

CCC1CCCC(C=O)O1

CCC1CCCC(C=O)[OH+]1: O; 201.7
CCC1CCCC(C=[OH+])O1: O; 199.6